Proton affinity by substituent, calculated (gas phase, 298.15 K, ±0.6 kcal/mol)

substituent: molecule, product, proton affinity (kcal/mol)
4-pyridyl: O=C1CC(c2ccncc2)C(=O)N1, O=C1NC(=[OH+])CC1c1ccncc1, 194.4
methoxy: COC1CC(=O)NC1=O, COC1CC(=[OH+])NC1=O, 196.1
propargyl: C#CCC1CC(=O)NC1=O, C#CCC1CC(=[OH+])NC1=O, 198.4
phenyl: O=C1CC(c2ccccc2)C(=O)N1, O=C1NC(=[OH+])CC1c1ccccc1, 198.8
cyclobutyl: O=C1CC(C2CCC2)C(=O)N1, O=C1NC(=[OH+])CC1C1CCC1, 199.5